Conformers (calculated, gas phase, atoms numbered as in the SMILES, hydrogens last, machine-learned potential, ±0.4 kJ/mol)

CO[C@H](Cc1ccccc1)c1ccccc1

| conformer | shape | relative energy (kJ/mol) |
| --- | --- | --- |
| 1 | C1-O2-C3-C4 -169°; O2-C3-C4-C5 176°; C3-C4-C5-C6 -84°; O2-C3-C11-C12 -141° | 0.00 |
| 2 | C1-O2-C3-C4 -167°; O2-C3-C4-C5 -66°; C3-C4-C5-C6 -98°; O2-C3-C11-C12 35° | 2.23 |
| 3 | C1-O2-C3-C4 -167°; O2-C3-C4-C5 68°; C3-C4-C5-C6 -79°; O2-C3-C11-C12 -140° | 3.45 |
| 4 | C1-O2-C3-C4 -168°; O2-C3-C4-C5 68°; C3-C4-C5-C6 -78°; O2-C3-C11-C12 -137° | 3.65 |

C[S@](=O)[C@@H](F)Cc1cccs1

| conformer | shape | relative energy (kJ/mol) |
| --- | --- | --- |
| 1 | C1-S2-C4-F5 40°; S2-C4-C6-C7 62°; C4-C6-C7-C8 -97° | 0.00 |
| 2 | C1-S2-C4-F5 41°; S2-C4-C6-C7 66°; C4-C6-C7-C8 81° | 4.00 |
| 3 | C1-S2-C4-F5 44°; S2-C4-C6-C7 175°; C4-C6-C7-C8 87° | 5.51 |
| 4 | C1-S2-C4-F5 -62°; S2-C4-C6-C7 161°; C4-C6-C7-C8 -106° | 5.70 |
| 5 | C1-S2-C4-F5 -62°; S2-C4-C6-C7 166°; C4-C6-C7-C8 90° | 6.36 |

NCOC[C@H](CO[C@H]1CC[C@H]2CCSC[C@H]2C1)c1nc[nH]n1

| conformer | shape | relative energy (kJ/mol) |
| --- | --- | --- |
| 1 | H23-N1-C2-O3 -56°; N1-C2-O3-C4 78°; C2-O3-C4-C5 -131°; O3-C4-C5-C6 64°; C4-C5-C6-O7 59° | 0.00 |
| 2 | H23-N1-C2-O3 -67°; N1-C2-O3-C4 70°; C2-O3-C4-C5 171°; O3-C4-C5-C6 -57°; C4-C5-C6-O7 -86° | 9.44 |
| 3 | H23-N1-C2-O3 -59°; N1-C2-O3-C4 179°; C2-O3-C4-C5 -163°; O3-C4-C5-C6 -168°; C4-C5-C6-O7 -61° | 9.95 |
| 4 | H23-N1-C2-O3 56°; N1-C2-O3-C4 -166°; C2-O3-C4-C5 -77°; O3-C4-C5-C6 -161°; C4-C5-C6-O7 63° | 10.58 |
| 5 | H23-N1-C2-O3 76°; N1-C2-O3-C4 56°; C2-O3-C4-C5 60°; O3-C4-C5-C6 177°; C4-C5-C6-O7 60° | 13.00 |

NCOC[C@H](CO[C@H]1CC[C@@H]2CCSC[C@H]2C1)c1nc[nH]n1

| conformer | shape | relative energy (kJ/mol) |
| --- | --- | --- |
| 1 | H23-N1-C2-O3 -160°; N1-C2-O3-C4 65°; C2-O3-C4-C5 177°; O3-C4-C5-C6 -172°; C4-C5-C6-O7 173°; O7 on C8 equatorial; C12 on C11 equatorial; C15 on C16 equatorial; C10 on C11 equatorial; C17 on C16 equatorial | 0.00 |
| 2 | H23-N1-C2-O3 -162°; N1-C2-O3-C4 57°; C2-O3-C4-C5 61°; O3-C4-C5-C6 -178°; C4-C5-C6-O7 -59°; O7 on C8 equatorial; C12 on C11 equatorial; C15 on C16 equatorial; C10 on C11 equatorial; C17 on C16 equatorial | 4.82 |
| 3 | H23-N1-C2-O3 -53°; N1-C2-O3-C4 -69°; C2-O3-C4-C5 -170°; O3-C4-C5-C6 -172°; C4-C5-C6-O7 62° | 8.32 |
| 4 | H23-N1-C2-O3 61°; N1-C2-O3-C4 177°; C2-O3-C4-C5 98°; O3-C4-C5-C6 58°; C4-C5-C6-O7 62° | 14.11 |
| 5 | H23-N1-C2-O3 -62°; N1-C2-O3-C4 179°; C2-O3-C4-C5 -70°; O3-C4-C5-C6 -50°; C4-C5-C6-O7 81° | 19.00 |

NCOC[C@H](CO[C@@H]1CC[C@@H]2CCSC[C@H]2C1)c1nc[nH]n1

| conformer | shape | relative energy (kJ/mol) |
| --- | --- | --- |
| 1 | H23-N1-C2-O3 54°; N1-C2-O3-C4 75°; C2-O3-C4-C5 117°; O3-C4-C5-C6 -60°; C4-C5-C6-O7 -57°; O7 on C8 axial; C12 on C11 equatorial; C15 on C16 equatorial; C10 on C11 equatorial; C17 on C16 equatorial | 0.00 |
| 2 | H23-N1-C2-O3 -53°; N1-C2-O3-C4 -71°; C2-O3-C4-C5 175°; O3-C4-C5-C6 58°; C4-C5-C6-O7 59°; O7 on C8 axial; C12 on C11 equatorial; C15 on C16 equatorial; C10 on C11 equatorial; C17 on C16 equatorial | 10.52 |
| 3 | H23-N1-C2-O3 -152°; N1-C2-O3-C4 68°; C2-O3-C4-C5 170°; O3-C4-C5-C6 -55°; C4-C5-C6-O7 -55°; O7 on C8 axial; C12 on C11 equatorial; C15 on C16 equatorial; C10 on C11 equatorial; C17 on C16 equatorial | 18.95 |
| 4 | H23-N1-C2-O3 -123°; N1-C2-O3-C4 52°; C2-O3-C4-C5 75°; O3-C4-C5-C6 31°; C4-C5-C6-O7 173°; O7 on C8 axial; C12 on C11 equatorial; C15 on C16 equatorial; C10 on C11 equatorial; C17 on C16 equatorial | 35.23 |
| 5 | H23-N1-C2-O3 -59°; N1-C2-O3-C4 179°; C2-O3-C4-C5 179°; O3-C4-C5-C6 -63°; C4-C5-C6-O7 172° | 45.91 |

O=C(O)[C@]12C[C@H](C(F)(F)F)[C@H]1CCN2

| conformer | shape | relative energy (kJ/mol) |
| --- | --- | --- |
| 1 | O1-C2-O3-H15 -177°; O1-C2-C4-C5 26°; C5-C6-C7-F8 -172°; hydrogen bond O3-H···N14 1.93 Å | 0.00 |
| 2 | O1-C2-O3-H15 0°; O1-C2-C4-C5 56°; C5-C6-C7-F8 69° | 11.35 |
| 3 | O1-C2-O3-H15 0°; O1-C2-C4-C5 106°; C5-C6-C7-F8 68° | 12.94 |
| 4 | O1-C2-O3-H15 -175°; O1-C2-C4-C5 -142°; C5-C6-C7-F8 -170° | 16.23 |